Calculated conformers (gas phase, atoms numbered as in the SMILES, hydrogens last, ±0.4 kJ/mol)

**O/N=C\CO[C@H]1CCc2nn[nH]c21**

| conformer | shape | energy above the lowest (kJ/mol) |
| --- | --- | --- |
| 1 | H14-O1-N2-C3 175°; N2-C3-C4-O5 124°; C3-C4-O5-C6 -64°; C4-O5-C6-C7 -171°; hydrogen bond N12-H···O1 2.15 Å | 0.00 |
| 2 | H14-O1-N2-C3 -175°; N2-C3-C4-O5 -134°; C3-C4-O5-C6 102°; C4-O5-C6-C7 -175°; hydrogen bond N12-H···O1 2.06 Å | 5.65 |
| 3 | H14-O1-N2-C3 -178°; N2-C3-C4-O5 -114°; C3-C4-O5-C6 71°; C4-O5-C6-C7 157° | 6.74 |
| 4 | H14-O1-N2-C3 -180°; N2-C3-C4-O5 179°; C3-C4-O5-C6 176°; C4-O5-C6-C7 71° | 8.39 |
| 5 | H14-O1-N2-C3 -179°; N2-C3-C4-O5 -109°; C3-C4-O5-C6 72°; C4-O5-C6-C7 72° | 11.83 |

**O/N=C/COCc1nn[nH]n1**

| conformer | shape | energy above the lowest (kJ/mol) |
| --- | --- | --- |
| 1 | H12-O1-N2-C3 180°; N2-C3-C4-O5 -119°; C3-C4-O5-C6 76°; C4-O5-C6-C7 82°; O5-C6-C7-N8 -82° | 0.00 |
| 2 | H12-O1-N2-C3 180°; N2-C3-C4-O5 -119°; C3-C4-O5-C6 78°; C4-O5-C6-C7 79°; O5-C6-C7-N8 87° | 0.76 |
| 3 | H12-O1-N2-C3 -180°; N2-C3-C4-O5 -125°; C3-C4-O5-C6 -180°; C4-O5-C6-C7 74°; O5-C6-C7-N8 -88° | 0.97 |
| 4 | H12-O1-N2-C3 180°; N2-C3-C4-O5 125°; C3-C4-O5-C6 174°; C4-O5-C6-C7 69°; O5-C6-C7-N8 -94° | 1.13 |
| 5 | H12-O1-N2-C3 -180°; N2-C3-C4-O5 -119°; C3-C4-O5-C6 72°; C4-O5-C6-C7 178°; O5-C6-C7-N8 -89° | 1.20 |

18
O/N=C/COCc1nn[nH]n1 conformer 1, 0.00 kJ/mol
O -2.830 -2.678 -0.769
N -1.567 -2.189 -0.423
C -1.047 -1.548 -1.393
C 0.306 -0.942 -1.211
O 0.249 0.471 -1.378
C -0.313 1.141 -0.264
C 0.691 1.346 0.820
N 1.029 0.406 1.738
N 1.959 0.939 2.487
N 2.143 2.153 2.009
N 1.385 2.467 0.974
H -3.103 -3.134 0.031
H -1.580 -1.418 -2.332
H 0.983 -1.295 -1.985
H 0.703 -1.217 -0.232
H -1.169 0.592 0.134
H -0.644 2.113 -0.621
H 2.805 2.792 2.416

18
O/N=C/COCc1nn[nH]n1 conformer 2, 0.76 kJ/mol
O 3.199 -0.590 -2.137
N 2.143 -0.838 -1.254
C 2.259 -0.135 -0.199
C 1.220 -0.260 0.867
O 0.568 0.983 1.084
C -0.398 1.284 0.090
C -1.669 0.538 0.317
N -2.671 0.993 1.110
N -3.594 0.069 1.106
N -3.129 -0.893 0.331
N -1.939 -0.658 -0.193
H 2.997 -1.171 -2.873
H 3.084 0.562 -0.075
H 1.685 -0.515 1.817
H 0.512 -1.046 0.595
H -0.599 2.348 0.172
H -0.017 1.062 -0.909
H -3.652 -1.732 0.149

18
O/N=C/COCc1nn[nH]n1 conformer 3, 0.97 kJ/mol
O 2.470 3.099 2.189
N 2.354 2.188 1.134
C 1.226 1.602 1.168
C 0.933 0.567 0.139
O -0.279 0.937 -0.501
C -0.672 0.019 -1.500
C -1.210 -1.253 -0.935
N -0.447 -2.324 -0.605
N -1.262 -3.227 -0.125
N -2.461 -2.682 -0.183
N -2.497 -1.458 -0.677
H 3.343 3.470 2.049
H 0.486 1.837 1.927
H 0.830 -0.415 0.612
H 1.755 0.520 -0.579
H -1.454 0.508 -2.073
H 0.169 -0.214 -2.159
H -3.285 -3.174 0.118

18
O/N=C/COCc1nn[nH]n1 conformer 4, 1.13 kJ/mol
O 1.633 3.714 1.540
N 1.018 2.461 1.458
C 1.577 1.741 0.571
C 1.074 0.356 0.364
O 0.731 0.230 -1.007
C 0.357 -1.086 -1.358
C -0.950 -1.490 -0.763
N -1.070 -2.155 0.412
N -2.352 -2.299 0.627
N -2.946 -1.730 -0.403
N -2.131 -1.211 -1.302
H 1.125 4.151 2.227
H 2.405 2.115 -0.024
H 0.218 0.177 1.017
H 1.855 -0.372 0.614
H 1.120 -1.802 -1.038
H 0.280 -1.099 -2.442
H -3.947 -1.700 -0.492

**O/N=C/CO/N=C/[C@]1(CCC[C@@H]2CCCC[C@]2(O)F)CCNN1**

| conformer | shape | energy above the lowest (kJ/mol) |
| --- | --- | --- |
| 1 | H24-O1-N2-C3 -179°; N2-C3-C4-O5 -5°; C3-C4-O5-N6 -85°; C4-O5-N6-C7 176°; N6-C7-C8-C9 107°; C11 on C12 equatorial; O18 on C17 equatorial; F19 on C17 axial; hydrogen bond O18-H···N2 1.99 Å | 0.00 |
| 2 | H24-O1-N2-C3 173°; N2-C3-C4-O5 117°; C3-C4-O5-N6 -57°; C4-O5-N6-C7 -168°; N6-C7-C8-C9 3°; C11 on C12 equatorial; O18 on C17 equatorial; F19 on C17 axial; hydrogen bond O18-H···N2 1.87 Å | 3.47 |
| 3 | H24-O1-N2-C3 180°; N2-C3-C4-O5 118°; C3-C4-O5-N6 -180°; C4-O5-N6-C7 178°; N6-C7-C8-C9 123°; C11 on C12 equatorial; O18 on C17 equatorial; F19 on C17 axial | 6.43 |
| 4 | H24-O1-N2-C3 180°; N2-C3-C4-O5 128°; C3-C4-O5-N6 -70°; C4-O5-N6-C7 178°; N6-C7-C8-C9 -135°; C11 on C12 equatorial; O18 on C17 equatorial; F19 on C17 axial | 23.60 |
| 5 | H24-O1-N2-C3 -180°; N2-C3-C4-O5 2°; C3-C4-O5-N6 -73°; C4-O5-N6-C7 170°; N6-C7-C8-C9 -127°; C11 on C12 equatorial; O18 on C17 equatorial; F19 on C17 axial | 24.12 |

**O/N=C/CO/N=C/[C@]1(CCC[C@@H]2CCCC[C@@]2(O)F)CCNN1**

| conformer | shape | energy above the lowest (kJ/mol) |
| --- | --- | --- |
| 1 | H24-O1-N2-C3 -176°; N2-C3-C4-O5 -104°; C3-C4-O5-N6 77°; C4-O5-N6-C7 -149°; N6-C7-C8-C9 -121°; hydrogen bond N23-H···N6 2.15 Å | 0.00 |
| 2 | H24-O1-N2-C3 -179°; N2-C3-C4-O5 -122°; C3-C4-O5-N6 -170°; C4-O5-N6-C7 -175°; N6-C7-C8-C9 177°; C11 on C12 equatorial; O18 on C17 axial; F19 on C17 equatorial | 4.91 |
| 3 | H24-O1-N2-C3 0°; N2-C3-C4-O5 -119°; C3-C4-O5-N6 -68°; C4-O5-N6-C7 180°; N6-C7-C8-C9 -132°; C11 on C12 equatorial; O18 on C17 axial; F19 on C17 equatorial; hydrogen bond N23-H···N6 2.18 Å | 7.95 |
| 4 | H24-O1-N2-C3 -180°; N2-C3-C4-O5 -121°; C3-C4-O5-N6 -71°; C4-O5-N6-C7 -177°; N6-C7-C8-C9 -114°; C11 on C12 equatorial; O18 on C17 axial; F19 on C17 equatorial | 11.74 |
| 5 | H24-O1-N2-C3 -179°; N2-C3-C4-O5 -122°; C3-C4-O5-N6 -173°; C4-O5-N6-C7 -178°; N6-C7-C8-C9 130° | 14.80 |

**O/N=C\COc1ccccc1SCn1ccnn1**

| conformer | shape | energy above the lowest (kJ/mol) |
| --- | --- | --- |
| 1 | H19-O1-N2-C3 -179°; N2-C3-C4-O5 178°; C3-C4-O5-C6 177°; C4-O5-C6-C7 -4°; C10-C11-S12-C13 95° | 0.00 |
| 2 | H19-O1-N2-C3 -179°; N2-C3-C4-O5 172°; C3-C4-O5-C6 -75°; C4-O5-C6-C7 4°; C10-C11-S12-C13 -99° | 3.99 |
| 3 | H19-O1-N2-C3 -179°; N2-C3-C4-O5 176°; C3-C4-O5-C6 -81°; C4-O5-C6-C7 14°; C10-C11-S12-C13 -125° | 4.08 |
| 4 | H19-O1-N2-C3 -180°; N2-C3-C4-O5 -177°; C3-C4-O5-C6 -177°; C4-O5-C6-C7 -5°; C10-C11-S12-C13 -116° | 5.96 |
| 5 | H19-O1-N2-C3 -180°; N2-C3-C4-O5 172°; C3-C4-O5-C6 -70°; C4-O5-C6-C7 -6°; C10-C11-S12-C13 -115° | 7.29 |

**O/N=C/COc1ccccn1**

| conformer | shape | energy above the lowest (kJ/mol) |
| --- | --- | --- |
| 1 | H12-O1-N2-C3 -180°; N2-C3-C4-O5 -115°; C3-C4-O5-C6 -78°; C4-O5-C6-C7 -178° | 0.00 |
| 2 | H12-O1-N2-C3 -179°; N2-C3-C4-O5 -125°; C3-C4-O5-C6 -176°; C4-O5-C6-C7 179° | 1.23 |
| 3 | H12-O1-N2-C3 178°; N2-C3-C4-O5 139°; C3-C4-O5-C6 -78°; C4-O5-C6-C7 176° | 5.87 |

19
O/N=C/COc1ccccn1 conformer 1, 0.00 kJ/mol
O 3.100 -2.380 1.723
N 2.212 -2.620 0.669
C 1.242 -1.796 0.701
C 0.186 -1.927 -0.344
O 0.147 -0.783 -1.205
C -0.453 0.326 -0.725
C -0.514 1.423 -1.596
C -1.115 2.573 -1.134
C -1.635 2.600 0.163
C -1.521 1.460 0.931
N -0.935 0.328 0.503
H 3.775 -3.048 1.584
H 1.171 -1.024 1.460
H -0.789 -2.066 0.119
H 0.423 -2.764 -0.993
H -0.095 1.340 -2.587
H -1.182 3.443 -1.772
H -2.111 3.483 0.561
H -1.906 1.431 1.942

19
O/N=C/COc1ccccn1 conformer 2, 1.23 kJ/mol
O -3.776 0.226 -3.182
N -2.682 0.781 -2.511
C -2.431 0.130 -1.447
C -1.319 0.597 -0.577
O -0.440 -0.519 -0.418
C 0.611 -0.332 0.409
C 1.467 -1.428 0.583
C 2.548 -1.265 1.420
C 2.745 -0.034 2.052
C 1.836 0.975 1.805
N 0.774 0.839 0.992
H -3.852 0.786 -3.958
H -3.014 -0.743 -1.168
H -0.802 1.437 -1.035
H -1.688 0.910 0.400
H 1.263 -2.353 0.066
H 3.235 -2.084 1.585
H 3.580 0.132 2.715
H 1.946 1.945 2.271

19
O/N=C/COc1ccccn1 conformer 3, 5.87 kJ/mol
O 1.790 3.547 -0.244
N 2.039 2.240 0.191
C 1.774 1.404 -0.729
C 2.030 -0.047 -0.483
O 0.977 -0.853 -1.013
C -0.170 -0.913 -0.297
C -1.221 -1.636 -0.876
C -2.401 -1.721 -0.169
C -2.500 -1.090 1.074
C -1.397 -0.409 1.546
N -0.236 -0.316 0.875
H 1.996 4.067 0.536
H 1.391 1.724 -1.695
H 2.910 -0.369 -1.036
H 2.172 -0.225 0.580
H -1.085 -2.098 -1.841
H -3.239 -2.268 -0.577
H -3.409 -1.130 1.655
H -1.423 0.094 2.503